Bond dissociation enthalpies (computed, isolated molecules, 298.15 K, machine-learned potential, ±0.5 kcal/mol)

**CC(=O)CCCC(=O)O**

bond,radicals formed,bond dissociation enthalpy (kcal/mol)
O-H,CC(=O)CCCC([O])=O + [H],109.7
C-O,CC(=O)CCC[C]=O + [OH],109.5
C-H,CC(=O)C[CH]CC(=O)O + [H],100.1
C-H,[CH2]C(=O)CCCC(=O)O + [H],96.4
C-H,CC(=O)CC[CH]C(=O)O + [H],94.2
C-C,[CH2]CCC(C)=O + O=[C]O,94.1
C-H,CC(=O)[CH]CCC(=O)O + [H],92.3
C-C,[CH2]CC(C)=O + [CH2]C(=O)O,87.0
C-C,[CH2]C(C)=O + [CH2]CC(=O)O,85.1
C-C,[CH3] + O=[C]CCCC(=O)O,84.9
C-C,C[C]=O + [CH2]CCC(=O)O,84.7

**COC(=O)C=CP**

bond,radicals formed,bond dissociation enthalpy (kcal/mol)
C-H,COC(=O)[C]=CP + [H],110.7
C-H,COC(=O)C=[C]P + [H],105.1
C-C,CO[C]=O + [CH]=CP,104.5
C-O,C[O] + O=[C]C=CP,100.4
C-H,[CH2]OC(=O)C=CP + [H],99.1
C-O,[CH3] + [O]C(=O)C=CP,88.5
C-P,[CH]=CC(=O)OC + [PH2],83.7
P-H,COC(=O)C=C[PH] + [H],76.5

**CC(=O)OCN=C=S**

bond,radicals formed,bond dissociation enthalpy (kcal/mol)
C-H,[CH2]C(=O)OCN=C=S + [H],98.7
C-O,C[C]=O + [O]CN=C=S,98.3
C-C,[CH3] + O=[C]OCN=C=S,96.2
C-H,CC(=O)O[CH]N=C=S + [H],90.3
C-O,CC([O])=O + [CH2]N=C=S,79.0
C-N,[CH2]OC(C)=O + [N]=C=S,72.8

**C=Cc1cnccc1N**

bond,radicals formed,bond dissociation enthalpy (kcal/mol)
C-C,[CH]=C + Nc1[c]cncc1,116.4
C-H,C=Cc1cnc[c]c1N + [H],113.6
C-H,[CH]=Cc1cnccc1N + [H],111.4
C-H,C=Cc1cn[c]cc1N + [H],107.4
C-H,C=Cc1[c]nccc1N + [H],106.9
C-N,C=Cc1[c]ccnc1 + [NH2],105.0
C-H,C=[C]c1cnccc1N + [H],101.3
N-H,C=Cc1cnccc1[NH] + [H],94.2

**CSN1CCOC(N)C1**

bond,radicals formed,bond dissociation enthalpy (kcal/mol)
N-H,CSN1CCOC([NH])C1 + [H],102.9
C-H,CSN1C[CH]OC(N)C1 + [H],98.2
C-H,CSN1CCO[C](N)C1 + [H],95.6
C-H,[CH2]SN1CCOC(N)C1 + [H],94.2
C-H,CSN1[CH]COC(N)C1 + [H],93.8
C-H,CSN1[CH]C(N)OCC1 + [H],93.5
C-N,CSN1C[CH]OCC1 + [NH2],91.4
N-S,C[S] + NC1C[N]CCO1,61.9
C-S,[CH3] + NC1CN([S])CCO1,58.5

**N#CC=CC1CO1**

bond,radicals formed,bond dissociation enthalpy (kcal/mol)
C-C,[C]#N + [CH]=CC1CO1,133.1
C-H,N#CC=[C]C1CO1 + [H],111.7
C-C,[CH]=CC#N + [CH]1CO1,110.5
C-H,N#C[C]=CC1CO1 + [H],107.6
C-H,N#CC=CC1[CH]O1 + [H],104.0
C-H,N#CC=C[C]1CO1 + [H],89.2

**CCNC(=O)NC1CC1**

bond,radicals formed,bond dissociation enthalpy (kcal/mol)
C-H,CCNC(=O)NC1[CH]C1 + [H],109.9
N-H,CC[N]C(=O)NC1CC1 + [H],103.6
C-H,[CH2]CNC(=O)NC1CC1 + [H],102.2
C-H,CCNC(=O)N[C]1CC1 + [H],100.2
C-N,CCNC([NH])=O + [CH]1CC1,100.1
N-H,CCNC(=O)[N]C1CC1 + [H],95.9
C-N,CC[NH] + O=[C]NC1CC1,95.2
C-H,C[CH]NC(=O)NC1CC1 + [H],93.4
C-N,[CH2]C + [NH]C(=O)NC1CC1,91.8
C-N,CCN[C]=O + [NH]C1CC1,89.5
C-C,[CH3] + [CH2]NC(=O)NC1CC1,84.0

**COc1cc(Br)on1**

bond,radicals formed,bond dissociation enthalpy (kcal/mol)
C-H,COc1[c]c(Br)on1 + [H],123.2
C-O,C[O] + Brc1c[c]no1,108.3
C-H,[CH2]Oc1cc(Br)on1 + [H],100.0
C-Br,COc1c[c]on1 + [Br],84.4
C-O,[CH3] + [O]c1cc(Br)on1,72.0